Snake of single atoms of S, S12, calculated

Start (Å):
S -0.03 -0.01 0.12
S 1.01 1.57 -0.07
S 2.44 2.50 -0.03
S 3.88 1.34 0.03
S 4.83 -0.33 0.08
S 5.88 -1.83 -0.08
S 7.41 -2.37 0.21
S 8.72 -1.15 0.12
S 9.65 0.55 -0.05
S 10.71 2.00 -0.04
S 12.32 2.39 -0.02
S 13.49 0.84 0.06

Relaxed: 3 S4
Energy released: 1484 kJ/mol, ±2%

Heated to 2200 K, 1.5 ps at each temperature: S4 and 4 S2

* * *

Stick-man of single atoms of H and O, H10O9

Start (Å):
H 1.15 0.06 -0.06
H 0.46 0.85 0.02
H -0.56 0.95 0.00
H -1.17 0.10 0.06
H -0.56 -0.91 -0.02
H 0.63 -0.87 0.14
O -0.00 -2.24 0.00
O 0.02 -3.35 0.05
O 0.04 -4.38 -0.00
H -2.52 -0.04 -0.03
H -1.94 -0.78 -0.02
H 1.56 -1.82 -0.06
H 2.67 -1.47 -0.03
O -1.84 -7.36 -0.00
O -1.30 -6.62 -0.07
O -0.78 -5.68 0.04
O 0.78 -5.81 -0.03
O 1.27 -6.56 -0.19
O 1.90 -7.24 0.05

Relaxed: 3 O3 and 5 H2 (hydrogen)
Energy released: 57.5 eV, ±2%

Relaxed positions (Å):
H 2.98 -1.19 1.23
H 0.87 1.89 0.77
H 0.66 1.32 0.34
H -2.92 0.79 0.60
H -2.25 0.80 0.28
H 2.67 -0.55 1.00
O -0.16 -1.22 -0.61
O -0.04 -1.95 0.43
O -0.14 -3.20 0.26
H -2.82 -2.80 -0.34
H -3.00 -2.08 -0.39
H 2.58 -2.61 -1.35
H 2.02 -3.09 -1.48
O -2.20 -7.54 0.76
O -1.88 -6.81 -0.23
O -2.06 -5.56 -0.11
O 1.04 -5.76 -0.77
O 2.19 -6.28 -0.61
O 2.25 -7.35 0.07

Heated to 2200 K, 1.5 ps at each temperature: O3, 5 H2, 2 O2 (oxygen) and 2 O

* * *

Stick-man of single atoms of O and P, P6O12

Start (Å):
P 0.89 1.61 0.04
O -0.94 1.65 -0.01
P -1.78 -0.03 0.03
O -0.78 -1.60 0.04
O 0.88 -1.62 0.01
O 0.03 -3.72 0.09
P 0.02 -5.62 0.04
O -0.09 -7.45 -0.12
O -4.27 -3.26 0.05
O -2.65 -3.40 -0.03
P 2.65 -3.30 0.02
P 4.42 -2.99 -0.08
O -3.13 -12.35 -0.12
O -2.30 -10.93 0.04
O -1.37 -9.57 -0.15
O 1.34 -9.56 0.01
O 2.32 -11.01 -0.03
P 3.11 -12.40 0.12

Relaxed: P2O4, P2O3, O3, O2 (oxygen) and P2
Energy released: 735 kcal/mol, ±2%

Heated to 2200 K, 1.5 ps at each temperature: P2O4, P2O3, P2O and 2 O2